## Reaction enthalpies from bond strengths (computed, isolated molecules, 298.15 K, bond dissociation enthalpies in kJ/mol, machine-learned potential, ±2 kJ/mol)

CC(=O)CNC(=O)OCOC(C)=O + CCl (chloromethane) → CCOC(=O)NCC(C)=O + CC(=O)OCl
Broken: C-O in CC(=O)CNC(=O)OCOC(C)=O 378, C-Cl in CCl (chloromethane) 350
Formed: C-C in CCOC(=O)NCC(C)=O 377, O-Cl in CC(=O)OCl 197
ΔH = 728 - 574 = 154 kJ/mol

CC(=O)COC(=O)NCBr + O (water) → CO (methanol) + O=CCOC(=O)NCBr
Broken: C-C in CC(=O)COC(=O)NCBr 359, O-H in O (water) 496
Formed: C-O in CO (methanol) 384, C-H in O=CCOC(=O)NCBr 372
ΔH = 855 - 756 = 99 kJ/mol